Reaction energies (computed, isolated molecules, 298.15 K, machine-learned potential, ±0.9 kcal/mol):

reaction,type,reaction enthalpy (kcal/mol),Gibbs energy of reaction (kcal/mol),log10 K
COC(CCc1ccccc1)(OC)SC + chlorine (ClCl) -> COC(CCc1ccccc1)(OC)SCCl + hydrogen chloride (Cl),chlorination of a saturated carbon,-26.5,-25.6,18.8
COC(CCc1ccccc1)(OC)SC + methane (C) -> ethylbenzene (CCc1ccccc1) + COC(C)(OC)SC,exchange of groups with methane,3.5,0.6,-0.4
COC(CCc1ccccc1)(OC)SC + chlorine (ClCl) -> COC(CCc1ccc(Cl)cc1)(OC)SC + hydrogen chloride (Cl),chlorination of the aromatic ring,-27.4,-26.6,19.5
COC(CCc1ccccc1)(OC)SC + chlorine (ClCl) -> COC(CCc1cccc(Cl)c1)(OC)SC + hydrogen chloride (Cl),chlorination of the aromatic ring,-28.6,-27.8,20.4